Electron affinities of radicals (calculated, gas phase, 298.15 K, ±2 kJ/mol)

radical: anion; electron affinity (kJ/mol)
CN(C)c1cccc(C([O])=O)c1: CN(C)c1cccc(C(=O)[O-])c1; 338
CCN1C[N]CC(N)C1: CCN1C[N-]CC(N)C1; 118
CCN1CNCC([NH])C1: CCN1CNCC([NH-])C1; 101